## Tautomeric equilibria (calculated, isolated molecules, 298.15 K, ±1.5 to 4 kJ/mol)

tautomer A: tautomer B | ΔH (A to B) (kJ/mol) | ΔG (A to B) (kJ/mol) | B at equilibrium (%)
OB(O)N=c1[nH]nno1: OB(O)Nc1nnno1 | -57.9 | -58.3 | >99
OB(O)N=c1nn[nH]o1: OB(O)Nc1nnno1 | -157.3 | -154.9 | >99
OB(O)ONc1ccc(=NCCC2=C3OCN=C3NO2)[nH]c1: OB(O)ONc1ccc(NCCc2onc3c2OCN3)nc1 | -85.7 | -92.2 | >99
OB(O)ONc1ccc(=NCCc2onc3c2OCN3)[nH]c1: OB(O)ONc1ccc(NCCc2onc3c2OCN3)nc1 | -61.1 | -64.2 | >99
OB(O)ONc1ccc(NCCC2=C3OCN=C3NO2)nc1: OB(O)ONc1ccc(NCCc2onc3c2OCN3)nc1 | -18.8 | -25.7 | >99
OB(O)c1cn[nH]n1: OB(O)c1c[nH]nn1 | -14.3 | -13.1 | >99
OB(O)c1cnn[nH]1: OB(O)c1c[nH]nn1 | -14.5 | -13.4 | >99
OB(O)c1c[nH]nn1: OB(O)c1cn[nH]n1 | 14.3 | 13.1 | <1
OB(O)c1cnn[nH]1: OB(O)c1cn[nH]n1 | -0.2 | -0.3 | 53
OB(O)c1c[nH]c2nccc-2c1: OB(O)c1cnc2[nH]ccc2c1 | -47.1 | -47.5 | >99
OB(O)C1=CSC(=S)C1: OB(O)c1csc(S)c1 | -46.9 | -47.5 | >99
OB(O)c1csc(=S)[nH]1: OB(O)c1csc(S)n1 | 1.6 | -0.2 | 52
OB(O)c1nc[nH]n1: OB(O)c1nnc[nH]1 | -22.5 | -21.8 | >99
OB(O)c1ncn[nH]1: OB(O)c1nnc[nH]1 | 19.7 | 19.5 | <1
OB(O)c1n[nH]ncc1=NC(F)(F)F: OB(O)c1nnncc1NC(F)(F)F | -10.9 | -12.9 | >99
O=c1nnn(B(O)O)[nH]1: OB(O)n1nnc(O)n1 | -43.2 | -38.3 | >99
O=C=Cc1nsc(CCl)n1: OC#Cc1nsc(CCl)n1 | 144.5 | 140.7 | <1
O=C(CCl)c1nccs1: OC(=CCl)c1nccs1 | 25.9 | 27.8 | <1